Conformers of COCS[C@H]1C[C@]2(CO)SCC[C@H]2C[C@@H](CCO)[C@@H]1C (calculated, isolated molecules, atoms numbered as in the SMILES, hydrogens last, ±0.4 kJ/mol)

conformer	shape	energy above the lowest (kJ/mol)
1	C1-O2-C3-S4 -70°; O2-C3-S4-C5 -64°; C3-S4-C5-C6 90°; C6-C7-C8-O9 -64°; C7-C8-O9-H31 -60°	0.00
2	C1-O2-C3-S4 71°; O2-C3-S4-C5 65°; C3-S4-C5-C6 80°; C6-C7-C8-O9 -64°; C7-C8-O9-H31 -59°	0.29
3	C1-O2-C3-S4 -69°; O2-C3-S4-C5 -63°; C3-S4-C5-C6 146°; C6-C7-C8-O9 -62°; C7-C8-O9-H31 -59°	0.41
4	C1-O2-C3-S4 179°; O2-C3-S4-C5 -85°; C3-S4-C5-C6 51°; C6-C7-C8-O9 72°; C7-C8-O9-H31 -92°	1.81
5	C1-O2-C3-S4 -69°; O2-C3-S4-C5 -71°; C3-S4-C5-C6 81°; C6-C7-C8-O9 -173°; C7-C8-O9-H31 59°	2.01